Bonds broken and formed (calculated, isolated molecules, 298.15 K, bond dissociation enthalpies in kJ/mol, ±2 kJ/mol)

C#CCS(C)=O + chloromethane (CCl) -> propyne (C#CC) + CS(=O)CCl: ΔH 1 kJ/mol
  broken: C-C in C#CCS(C)=O 520, C-Cl in chloromethane (CCl) 350
  formed: C-C in propyne (C#CC) 528, C-Cl in CS(=O)CCl 341

C#CC[Si](C)(C)C + chloromethane (CCl) -> propyne (C#CC) + C[Si](C)(C)CCl: ΔH 5 kJ/mol
  broken: C-C in C#CC[Si](C)(C)C 525, C-Cl in chloromethane (CCl) 350
  formed: C-C in propyne (C#CC) 528, C-Cl in C[Si](C)(C)CCl 342

C#CCc1ccc(C#N)cc1 + methane (C) -> propyne (C#CC) + Cc1ccc(C#N)cc1: ΔH 0 kJ/mol
  broken: C-C in C#CCc1ccc(C#N)cc1 463, C-H in methane (C) 438
  formed: C-C in propyne (C#CC) 528, C-H in Cc1ccc(C#N)cc1 373